## Calculated conformers of NCc1ccc([C@@H](CBr)COC(F)(F)F)cc1[N+](=O)[O-] (gas phase, atoms numbered as in the SMILES, hydrogens last, from a machine-learned potential, ±0.1 kcal/mol)

conformer: shape | relative energy (kcal/mol)
- 1: H21-N1-C2-C3 72°; N1-C2-C3-C4 87°; C5-C6-C7-C8 127°; C6-C7-C8-Br9 -172°; C6-C7-C10-O11 -68° | 0.00
- 2: H21-N1-C2-C3 -170°; N1-C2-C3-C4 87°; C5-C6-C7-C8 116°; C6-C7-C8-Br9 -171°; C6-C7-C10-O11 61° | 0.62
- 3: H21-N1-C2-C3 -165°; N1-C2-C3-C4 -120°; C5-C6-C7-C8 -52°; C6-C7-C8-Br9 -171°; C6-C7-C10-O11 -68° | 0.62
- 4: H21-N1-C2-C3 164°; N1-C2-C3-C4 120°; C5-C6-C7-C8 120°; C6-C7-C8-Br9 -64°; C6-C7-C10-O11 174° | 1.00
- 5: H21-N1-C2-C3 73°; N1-C2-C3-C4 88°; C5-C6-C7-C8 121°; C6-C7-C8-Br9 -63°; C6-C7-C10-O11 62° | 1.26